**Proton affinities, calculated (isolated molecules, 298.15 K, machine-learned potential, ±2 kJ/mol)**

N#Cc1cc2cccc(-c3ccccc3)c2[nH]1

{"ion_formed": "[NH+]#Cc1cc2cccc(-c3ccccc3)c2[nH]1", "atom": "N", "proton_affinity_kj_per_mol": 827}

N#Cc1cc2cccc(C#N)c2[nH]1

{"ion_formed": "N#Cc1cc2cccc(C#[NH+])c2[nH]1", "atom": "N", "proton_affinity_kj_per_mol": 794}
{"ion_formed": "N#Cc1cccc2cc(C#[NH+])[nH]c12", "atom": "N", "proton_affinity_kj_per_mol": 792}

N#Cc1cc2cccc(C(F)(F)F)c2[nH]1

{"ion_formed": "[NH+]#Cc1cc2cccc(C(F)(F)F)c2[nH]1", "atom": "N", "proton_affinity_kj_per_mol": 801}

N#Cc1cc2cccc(C(N)=O)c2[nH]1

{"ion_formed": "N#Cc1cc2cccc(C(N)=[OH+])c2[nH]1", "atom": "O", "proton_affinity_kj_per_mol": 850}
{"ion_formed": "[NH+]#Cc1cc2cccc(C(N)=O)c2[nH]1", "atom": "N", "proton_affinity_kj_per_mol": 828}

N#Cc1cc2cccc(C3CC3)c2[nH]1

{"ion_formed": "[NH+]#Cc1cc2cccc(C3CC3)c2[nH]1", "atom": "N", "proton_affinity_kj_per_mol": 828}

N#Cc1cc2cccc(Cc3ccccc3)c2[nH]1

{"ion_formed": "[NH+]#Cc1cc2cccc(Cc3ccccc3)c2[nH]1", "atom": "N", "proton_affinity_kj_per_mol": 836}

N#Cc1cc2cccc(F)c2[nH]1

{"ion_formed": "[NH+]#Cc1cc2cccc(F)c2[nH]1", "atom": "N", "proton_affinity_kj_per_mol": 805}

N#Cc1cc2cccc(S)c2[nH]1

{"ion_formed": "[NH+]#Cc1cc2cccc(S)c2[nH]1", "atom": "N", "proton_affinity_kj_per_mol": 814}
{"ion_formed": "N#Cc1cc2cccc([SH2+])c2[nH]1", "atom": "S", "proton_affinity_kj_per_mol": 761}